Conformers (calculated, isolated molecules, atoms numbered as in the SMILES, hydrogens last, ±0.004 eV):

C=CC[C@@H](/C=C/c1ccc(C#N)cc1)OC=C

| conformer | shape | ΔE (eV) |
| --- | --- | --- |
| 1 | C1-C2-C3-C4 -118°; C2-C3-C4-C5 178°; C3-C4-C5-C6 -106°; C5-C6-C7-C8 -10°; C3-C4-O15-C16 164° | 0.000 |
| 2 | C1-C2-C3-C4 117°; C2-C3-C4-C5 -60°; C3-C4-C5-C6 -105°; C5-C6-C7-C8 167°; C3-C4-O15-C16 164° | 0.001 |
| 3 | C1-C2-C3-C4 122°; C2-C3-C4-C5 172°; C3-C4-C5-C6 113°; C5-C6-C7-C8 16°; C3-C4-O15-C16 156° | 0.014 |
| 4 | C1-C2-C3-C4 -115°; C2-C3-C4-C5 72°; C3-C4-C5-C6 125°; C5-C6-C7-C8 166°; C3-C4-O15-C16 80° | 0.014 |
| 5 | C1-C2-C3-C4 116°; C2-C3-C4-C5 70°; C3-C4-C5-C6 -109°; C5-C6-C7-C8 13°; C3-C4-O15-C16 81° | 0.024 |

C=C[C@@H](CN)C[C@H](C=C)[S@@](C)=O

| conformer | shape | ΔE (eV) |
| --- | --- | --- |
| 1 | C1-C2-C3-C4 115°; C2-C3-C4-N5 177°; C3-C4-N5-H19 166°; C2-C3-C6-C7 153°; C3-C6-C7-C8 -96°; hydrogen bond N5-H···O12 2.19 Å | 0.000 |
| 2 | C1-C2-C3-C4 115°; C2-C3-C4-N5 -64°; C3-C4-N5-H19 -61°; C2-C3-C6-C7 63°; C3-C6-C7-C8 -158° | 0.016 |
| 3 | C1-C2-C3-C4 112°; C2-C3-C4-N5 -64°; C3-C4-N5-H19 60°; C2-C3-C6-C7 172°; C3-C6-C7-C8 -63° | 0.021 |
| 4 | C1-C2-C3-C4 118°; C2-C3-C4-N5 -177°; C3-C4-N5-H19 159°; C2-C3-C6-C7 60°; C3-C6-C7-C8 178° | 0.062 |
| 5 | C1-C2-C3-C4 114°; C2-C3-C4-N5 59°; C3-C4-N5-H19 166°; C2-C3-C6-C7 57°; C3-C6-C7-C8 -179° | 0.079 |

CS[C@@H]1N[C@@H]2OCCCC[C@]21N

| conformer | shape | ΔE (eV) |
| --- | --- | --- |
| 1 | C1-S2-C3-N4 35°; C10-C11-N12-H27 -162° | 0.000 |
| 2 | C1-S2-C3-N4 -171°; C10-C11-N12-H27 -160° | 0.008 |
| 3 | C1-S2-C3-N4 -167°; C10-C11-N12-H27 82° | 0.016 |
| 4 | C1-S2-C3-N4 -82°; C10-C11-N12-H27 -169° | 0.047 |
| 5 | C1-S2-C3-N4 -79°; C10-C11-N12-H27 -171° | 0.052 |